**Reaction energies, calculated (gas phase, 298.15 K, ±0.5 kcal/mol)**

reaction: type, reaction enthalpy (kcal/mol), ΔG (kcal/mol)
ethane (CC) + N#CCCN -> CC(N)CC#N + methane (C): reverse of the exchange of groups with methane, -6.4, -5.4
CC(N)CC(N)=O -> CC(N)CC#N + water (O): reverse of the addition of water to the C≡N bond, 17.8, 6.0
N#CCC(N)CCl + hydrogen chloride (Cl) -> CC(N)CC#N + chlorine (ClCl): reverse of the chlorination of a saturated carbon, 28.0, 27.4
CC(N)(Cl)CC#N + hydrogen chloride (Cl) -> CC(N)CC#N + chlorine (ClCl): reverse of the chlorination of a saturated carbon, 34.6, 33.7